Conformers of C=C/C=C\C(=O)CF, computed (gas phase, atoms numbered as in the SMILES, hydrogens last, ±0.004 eV)

conformer  shape                                                   relative energy (eV)
1          C1-C2-C3-C4 -179°; C3-C4-C5-O6 0°; C4-C5-C7-F8 0°       0.000
2          C1-C2-C3-C4 180°; C3-C4-C5-O6 0°; C4-C5-C7-F8 180°      0.066
3          C1-C2-C3-C4 176°; C3-C4-C5-O6 -152°; C4-C5-C7-F8 35°    0.153
4          C1-C2-C3-C4 179°; C3-C4-C5-O6 -180°; C4-C5-C7-F8 -180°  0.175
5          C1-C2-C3-C4 48°; C3-C4-C5-O6 -139°; C4-C5-C7-F8 15°     0.256